# Geometry and vibrations (computed, isolated molecules, Å, at the energy minimum)

## O=CCNc1cccc(O)c1, C8H9NO2

20
O=CCNc1cccc(O)c1 C8H9NO2
O -1.572 -3.566 -1.266
C -0.421 -3.295 -1.502
C 0.202 -1.967 -1.177
N -0.786 -1.051 -0.702
C -0.432 0.089 -0.005
C -1.406 0.774 0.738
C -1.073 1.940 1.401
C 0.220 2.457 1.349
C 1.178 1.771 0.617
O 2.469 2.206 0.512
C 0.868 0.594 -0.056
H 0.255 -4.031 -1.966
H 0.999 -2.164 -0.442
H 0.706 -1.604 -2.080
H -1.647 -1.498 -0.429
H -2.414 0.385 0.781
H -1.829 2.461 1.971
H 0.475 3.373 1.867
H 2.559 3.022 1.008
H 1.648 0.105 -0.621

Vibrational wavenumbers, cm⁻¹: 50, 85, 117, 215, 225, 231, 247, 346, 368, 456, 466, 498, 536, 591, 627, 694, 700, 750, 768, 811, 846, 850, 923, 972, 1000, 1016, 1094, 1103, 1174, 1181, 1200, 1245, 1256, 1294, 1348, 1371, 1377, 1413, 1480, 1501, 1535, 1555, 1646, 1674, 1784, 2953, 2968, 3017, 3176, 3184, 3202, 3210, 3596, 3844
Zero-point energy: 99.7 kcal/mol
Entropy at 298.15 K (vibrations below 60 cm^-1 counted as 60): 413.7 J/(mol K)
Rotational constants (GHz): 2.639, 0.563, 0.468

## NCc1ccc(-c2ccc([N+](=O)[O-])cc2)cc1, C13H12N2O2

29
NCc1ccc(-c2ccc([N+](=O)[O-])cc2)cc1 C13H12N2O2
N -3.126 -0.341 -4.077
C -2.656 0.901 -3.470
C -1.763 0.621 -2.289
C -1.858 1.383 -1.128
C -1.014 1.150 -0.049
C -0.054 0.138 -0.103
C 0.841 -0.118 1.044
C 1.334 0.941 1.814
C 2.172 0.710 2.894
C 2.520 -0.598 3.196
N 3.411 -0.850 4.333
O 3.741 -2.007 4.549
O 3.770 0.113 4.996
C 2.055 -1.673 2.455
C 1.213 -1.424 1.382
C 0.034 -0.632 -1.268
C -0.807 -0.394 -2.345
H -3.660 -0.144 -4.912
H -3.742 -0.828 -3.439
H -3.460 1.571 -3.147
H -2.082 1.438 -4.229
H -2.607 2.162 -1.061
H -1.123 1.738 0.852
H 1.078 1.957 1.549
H 2.564 1.518 3.491
H 2.345 -2.675 2.729
H 0.821 -2.254 0.812
H 0.785 -1.407 -1.339
H -0.733 -0.996 -3.239

Vibrational wavenumbers, cm⁻¹: 30, 45, 52, 64, 77, 135, 166, 219, 237, 262, 276, 364, 380, 414, 422, 431, 487, 505, 534, 556, 624, 636, 650, 706, 729, 745, 770, 811, 832, 851, 859, 863, 869, 886, 972, 987, 995, 998, 1001, 1025, 1036, 1045, 1073, 1123, 1131, 1135, 1178, 1197, 1205, 1241, 1285, 1304, 1317, 1331, 1339, 1357, 1385, 1418, 1429, 1457, 1514, 1527, 1561, 1580, 1615, 1648, 1651, 1657, 1665, 2996, 3056, 3171, 3181, 3189, 3198, 3198, 3205, 3234, 3234, 3504, 3594
Zero-point energy: 143.9 kcal/mol
Entropy at 298.15 K (vibrations below 60 cm^-1 counted as 60): 507.7 J/(mol K)
Rotational constants (GHz): 2.114, 0.165, 0.156

## C=C[C@H](OC/C=C/CC(=O)O)c1ccc(N)cc1, C14H17NO3

35
C=C[C@H](OC/C=C/CC(=O)O)c1ccc(N)cc1 C14H17NO3
C -3.602 1.179 2.739
C -2.942 1.328 1.594
C -1.462 1.145 1.465
O -0.951 2.361 0.923
C 0.463 2.490 1.007
C 1.204 1.959 -0.183
C 2.223 1.106 -0.094
C 3.015 0.607 -1.271
C 2.717 -0.860 -1.474
O 3.029 -1.727 -0.693
O 2.020 -1.087 -2.591
C -1.110 -0.050 0.611
C -0.346 -1.091 1.122
C 0.054 -2.151 0.316
C -0.319 -2.183 -1.022
N 0.209 -3.166 -1.893
C -1.114 -1.158 -1.537
C -1.503 -0.104 -0.726
H -3.082 0.929 3.656
H -4.674 1.297 2.792
H -3.470 1.582 0.682
H -1.037 0.993 2.465
H 0.834 2.013 1.921
H 0.641 3.563 1.094
H 0.897 2.342 -1.151
H 2.502 0.701 0.873
H 2.766 1.165 -2.169
H 4.082 0.702 -1.069
H 1.657 -1.996 -2.532
H -0.030 -1.064 2.158
H 0.692 -2.928 0.715
H 0.559 -3.973 -1.400
H -0.450 -3.456 -2.601
H -1.391 -1.170 -2.583
H -2.086 0.704 -1.146

Vibrational wavenumbers, cm⁻¹: 33, 50, 65, 79, 85, 89, 111, 135, 158, 178, 208, 223, 233, 288, 323, 342, 374, 390, 413, 416, 422, 450, 483, 510, 555, 590, 613, 649, 669, 714, 736, 784, 805, 815, 829, 849, 858, 868, 924, 930, 940, 949, 956, 972, 987, 995, 1004, 1010, 1036, 1074, 1098, 1103, 1135, 1146, 1173, 1190, 1199, 1238, 1267, 1280, 1281, 1294, 1311, 1316, 1325, 1343, 1354, 1357, 1373, 1404, 1441, 1463, 1476, 1481, 1491, 1556, 1639, 1653, 1669, 1696, 1717, 1792, 2993, 3008, 3066, 3074, 3134, 3144, 3149, 3155, 3166, 3169, 3172, 3190, 3191, 3239, 3473, 3534, 3630
Zero-point energy: 181.4 kcal/mol
Entropy at 298.15 K (vibrations below 60 cm^-1 counted as 60): 560.2 J/(mol K)
Rotational constants (GHz): 0.658, 0.326, 0.252